**Reaction energies, calculated (gas phase, 298.15 K, machine-learned potential, ±0.03 eV)**

reaction: type; ΔH (eV); ΔG (eV)
CSCOCC(=O)O + C = CCOCSC + O=CO: exchange of groups with methane; 0.278; 0.177
CSCOCC(=O)O + CN = CNC(=O)COCSC + O: condensation of the acid with methylamine; -0.387; -0.367
CSCOCC(=O)O = COCSC + O=C=O: loss of carbon dioxide; -0.302; -0.772
CSCOCC(=O)O + ClCl = O=C(O)COCSCCl + Cl: chlorination of a saturated carbon; -1.121; -1.081
CSCOCC(=O)O + CO = COC(=O)COCSC + O: esterification with methanol; -0.199; -0.118
CSCOCC(=O)O + OO = CS(=O)COCC(=O)O + O: oxidation of the sulfur atom with hydrogen peroxide; -2.207; -2.092
CSCOCC(=O)O + ClCl = CSCOC(Cl)C(=O)O + Cl: chlorination of a saturated carbon; -1.197; -1.169
CSCOCC(=O)O + C = CC(=O)O + COCSC: exchange of groups with methane; 0.092; -0.031